Computed positions (Å), relaxed molecules. Atoms in the order of the SMILES, hydrogens last

**C=CCCC(Cl)=C=O**

Angles: C1–C2–C3 124°, C2–C3–C4 112°, C3–C4–C5 113°, C4–C5–Cl6 119°, C4–C5–C7 124°, Cl6–C5–C7 117°, C5–C7–O8 179°

atom x y z
C1 0.309 -1.380 -1.654
C2 0.650 -1.232 -0.375
C3 -0.318 -0.929 0.723
C4 -0.145 0.495 1.267
C5 -0.502 1.545 0.262
Cl6 -2.144 1.665 -0.289
C7 0.369 2.351 -0.306
O8 1.150 3.068 -0.786
H9 -0.725 -1.307 -1.969
H10 1.049 -1.575 -2.416
H11 1.696 -1.300 -0.096
H12 -1.340 -1.055 0.363
H13 -0.176 -1.628 1.551
H14 0.891 0.652 1.575
H15 -0.769 0.632 2.152

**BrC[SiH2]c1cccs1**

Angles: Br1–C2–Si3 108°, C2–Si3–C4 110°, Si3–C4–C5 127°, Si3–C4–S8 123°, C5–C4–S8 110°, C4–C5–C6 114°, C5–C6–C7 112°, C6–C7–S8 111°, C4–S8–C7 93°

atom x y z
Br1 1.462 0.653 -4.023
C2 1.429 0.392 -2.090
Si3 -0.325 -0.022 -1.576
C4 -0.401 -0.274 0.257
C5 -0.922 0.590 1.195
C6 -0.797 0.126 2.529
C7 -0.178 -1.091 2.595
S8 0.241 -1.663 1.042
H9 2.135 -0.406 -1.875
H10 1.791 1.315 -1.647
H11 -0.737 -1.243 -2.291
H12 -1.206 1.110 -1.911
H13 -1.385 1.529 0.928
H14 -1.150 0.662 3.395
H15 0.044 -1.677 3.471

**CN(C)N1C=CC=CC1**

Angles: C1–N2–C3 112°, C1–N2–N4 110°, C3–N2–N4 113°, N2–N4–C5 114°, N2–N4–C9 118°, C5–N4–C9 116°, N4–C5–C6 121°, C5–C6–C7 118°, C6–C7–C8 120°, C7–C8–C9 119°, N4–C9–C8 108°

atom x y z
C1 -1.073 -1.689 -1.308
N2 0.058 -1.376 -0.453
C3 -0.028 -2.061 0.829
N4 0.196 0.024 -0.316
C5 1.501 0.473 -0.335
C6 1.797 1.769 -0.097
C7 0.696 2.686 0.124
C8 -0.531 2.208 0.382
C9 -0.712 0.726 0.583
H10 -0.949 -1.183 -2.260
H11 -2.038 -1.400 -0.870
H12 -1.089 -2.765 -1.473
H13 0.821 -1.776 1.447
H14 -0.954 -1.848 1.376
H15 0.020 -3.132 0.644
H16 2.229 -0.266 -0.635
H17 2.814 2.116 -0.184
H18 0.863 3.751 0.034
H19 -1.380 2.860 0.522
H20 -0.513 0.463 1.637
H21 -1.732 0.422 0.355